## Computed effects of one substituent (gas phase, 298.15 K, from a machine-learned potential, ±2 kJ/mol)

### Bond dissociation enthalpy

substituent: molecule; product; bond dissociation enthalpy (kJ/mol)
ethyl: CCCC(C)C(=O)O; CCCC(C)[C]=O + [OH]; 456.1
H: CC(C)C(=O)O; CC(C)[C]=O + [OH]; 456.1
dimethylphosphino: CC(CP(C)C)C(=O)O; CC([C]=O)CP(C)C + [OH]; 456.2
cyclopropyl: CC(CC1CC1)C(=O)O; CC([C]=O)CC1CC1 + [OH]; 456.5
2-oxopropyl: CC(=O)CCC(C)C(=O)O; CC(=O)CCC(C)[C]=O + [OH]; 456.8
mercapto: CC(CS)C(=O)O; CC([C]=O)CS + [OH]; 457.0
chloro: CC(CCl)C(=O)O; CC([C]=O)CCl + [OH]; 457.3
fluoro: CC(CF)C(=O)O; CC([C]=O)CF + [OH]; 458.5
acetamido: CC(=O)NCC(C)C(=O)O; CC(=O)NCC(C)[C]=O + [OH]; 459.5
methoxycarbonyl: COC(=O)CC(C)C(=O)O; COC(=O)CC(C)[C]=O + [OH]; 460.2
carboxy: CC(CC(=O)O)C(=O)O; CC([C]=O)CC(=O)O + [OH]; 460.5

substituent: molecule; product; bond dissociation enthalpy (kJ/mol)
dimethylphosphino: COP(=O)(OC)OCP(C)C; C[O] + CO[P](=O)OCP(C)C; 468.5
trimethylsilyl: COP(=O)(OC)OC[Si](C)(C)C; C[O] + CO[P](=O)OC[Si](C)(C)C; 469.8
methylthio: COP(=O)(OC)OCSC; C[O] + CO[P](=O)OCSC; 470.6
tert-butyl: COP(=O)(OC)OCC(C)(C)C; C[O] + CO[P](=O)OCC(C)(C)C; 470.8
ethynyl: C#CCOP(=O)(OC)OC; C#CCO[P](=O)OC + C[O]; 471.0
silyl: COP(=O)(OC)OC[SiH3]; C[O] + CO[P](=O)OC[SiH3]; 471.0
vinyl: C=CCOP(=O)(OC)OC; C=CCO[P](=O)OC + C[O]; 471.5
acetamido: COP(=O)(OC)OCNC(C)=O; C[O] + CO[P](=O)OCNC(C)=O; 471.6
ethyl: CCCOP(=O)(OC)OC; CCCO[P](=O)OC + C[O]; 472.4
4-chlorophenyl: COP(=O)(OC)OCc1ccc(Cl)cc1; C[O] + CO[P](=O)OCc1ccc(Cl)cc1; 472.9
4-methoxyphenyl: COc1ccc(COP(=O)(OC)OC)cc1; COc1ccc(CO[P](=O)OC)cc1 + C[O]; 473.0
4-pyridyl: COP(=O)(OC)OCc1ccncc1; C[O] + CO[P](=O)OCc1ccncc1; 473.4
4-nitrophenyl: COP(=O)(OC)OCc1ccc([N+](=O)[O-])cc1; C[O] + CO[P](=O)OCc1ccc([N+](=O)[O-])cc1; 473.9
phenoxy: COP(=O)(OC)OCOc1ccccc1; C[O] + CO[P](=O)OCOc1ccccc1; 474.2
trifluoromethyl: COP(=O)(OC)OCC(F)(F)F; C[O] + CO[P](=O)OCC(F)(F)F; 474.4
benzyl: COP(=O)(OC)OCCc1ccccc1; C[O] + CO[P](=O)OCCc1ccccc1; 475.3
amino: COP(=O)(OC)OCN; C[O] + CO[P](=O)OCN; 475.9
acetoxy: COP(=O)(OC)OCOC(C)=O; C[O] + CO[P](=O)OCOC(C)=O; 476.0
difluoromethyl: COP(=O)(OC)OCC(F)F; C[O] + CO[P](=O)OCC(F)F; 477.4
methylsulfonyl: COP(=O)(OC)OCS(C)(=O)=O; C[O] + CO[P](=O)OCS(C)(=O)=O; 480.7

### Deprotonation enthalpy

substituent: molecule; product; deprotonation enthalpy (kJ/mol)
4-nitrophenyl: O=CC(Cc1cccs1)c1ccc([N+](=O)[O-])cc1; O=C[C-](Cc1cccs1)c1ccc([N+](=O)[O-])cc1; 1374.9
4-cyanophenyl: N#Cc1ccc(C(C=O)Cc2cccs2)cc1; N#Cc1ccc([C-](C=O)Cc2cccs2)cc1; 1388.1
carbamoyl: NC(=O)C(C=O)Cc1cccs1; NC(=O)[C-](C=O)Cc1cccs1; 1392.0
acetyl: CC(=O)C(C=O)Cc1cccs1; CC(=O)[C-](C=O)Cc1cccs1; 1392.8
aminomethyl: NCC(C=O)Cc1cccs1; NC[C-](C=O)Cc1cccs1; 1484.7
H: O=CCCc1cccs1; O=C[CH-]Cc1cccs1; 1497.5